**Calculated conformers (gas phase, atoms numbered as in the SMILES, hydrogens last, ±0.4 kJ/mol)**

C[Si](C)(C)[C@H]1C[C@H]1/N=C/C1CCC1:

| conformer | shape | relative energy (kJ/mol) |
| --- | --- | --- |
| 1 | C1-Si2-C5-C6 111°; C6-C7-N8-C9 -147°; N8-C9-C10-C11 108° | 0.0 |
| 2 | C1-Si2-C5-C6 111°; C6-C7-N8-C9 -147°; N8-C9-C10-C11 -3° | 0.9 |
| 3 | C1-Si2-C5-C6 -138°; C6-C7-N8-C9 -147°; N8-C9-C10-C11 -38° | 4.0 |

C[Si](C)(C)[C@H]1C[C@@H]1/N=C/C1CCC1:

| conformer | shape | relative energy (kJ/mol) |
| --- | --- | --- |
| 1 | C1-Si2-C5-C6 92°; C6-C7-N8-C9 148°; N8-C9-C10-C11 -130° | 0.0 |
| 2 | C1-Si2-C5-C6 90°; C6-C7-N8-C9 149°; N8-C9-C10-C11 2° | 0.6 |
| 3 | C1-Si2-C5-C6 -41°; C6-C7-N8-C9 148°; N8-C9-C10-C11 108° | 0.7 |
| 4 | C1-Si2-C5-C6 -29°; C6-C7-N8-C9 150°; N8-C9-C10-C11 -5° | 1.6 |
| 5 | C1-Si2-C5-C6 -43°; C6-C7-N8-C9 23°; N8-C9-C10-C11 -7° | 14.5 |

C[Si](C)(C)[C@H]1C[C@@H]1/N=C\C1CCC1:

| conformer | shape | relative energy (kJ/mol) |
| --- | --- | --- |
| 1 | C1-Si2-C5-C6 -156°; C6-C7-N8-C9 156°; N8-C9-C10-C11 65° | 0.0 |
| 2 | C1-Si2-C5-C6 -142°; C6-C7-N8-C9 155°; N8-C9-C10-C11 175° | 1.9 |
| 3 | C1-Si2-C5-C6 -33°; C6-C7-N8-C9 151°; N8-C9-C10-C11 73° | 3.2 |

O=[N+]([O-])BCc1ccco1:

| conformer | shape | relative energy (kJ/mol) |
| --- | --- | --- |
| 1 | O1-N2-B4-C5 100°; N2-B4-C5-C6 102°; B4-C5-C6-C7 -69° | 0.0 |
| 2 | O1-N2-B4-C5 -92°; N2-B4-C5-C6 173°; B4-C5-C6-C7 -119° | 2.6 |

16
O=[N+]([O-])BCc1ccco1 conformer 1, 0.0 kJ/mol
O 2.0952 0.1498 2.9772
N 1.8049 -0.2803 1.8529
O 2.5847 -0.7932 1.0711
B 0.3283 0.0149 1.6808
C -0.0769 1.2611 0.8555
C -0.4268 0.4817 -0.3752
C 0.3249 -0.2258 -1.2653
C -0.5987 -0.8619 -2.1535
C -1.8335 -0.5098 -1.7242
O -1.7519 0.3001 -0.6336
H -0.4098 -0.7692 2.1629
H 0.7212 1.9732 0.6650
H -0.9636 1.7697 1.2210
H 1.3990 -0.2860 -1.2737
H -0.3707 -1.4932 -2.9930
H -2.8264 -0.7313 -2.0679

16
O=[N+]([O-])BCc1ccco1 conformer 2, 2.6 kJ/mol
O -0.1925 3.8198 0.0339
N 0.5834 3.1340 -0.6337
O 1.6171 3.5256 -1.1538
B 0.1171 1.7006 -0.7419
C 0.6547 0.7230 0.3358
C 0.0684 -0.6389 0.3131
C -0.6396 -1.3668 1.2112
C -0.9401 -2.6147 0.5716
C -0.3911 -2.5444 -0.6625
O 0.2289 -1.3433 -0.8419
H -0.6153 1.4783 -1.6401
H 0.5121 1.1721 1.3219
H 1.7440 0.6781 0.1972
H -0.9100 -1.0563 2.2048
H -1.4885 -3.4450 0.9785
H -0.3486 -3.2221 -1.4941